Relaxed molecules: calculated positions (Å); atoms in the order of the SMILES, hydrogens last

C1: at (-2.267, -3.577, 0.360)
O2: at (-1.813, -2.255, 0.531)
C3: at (-2.615, -1.548, 1.442)
C4: at (-2.138, -0.142, 1.575)
C5: at (-1.124, 0.385, 0.875)
C6: at (-0.715, 1.769, 1.025)
C7: at (0.340, 2.370, 0.443)
C8: at (1.362, 1.754, -0.415)
C9: at (1.877, 0.474, -0.185)
C10: at (2.850, -0.068, -1.016)
C11: at (3.309, 0.684, -2.079)
F12: at (4.250, 0.164, -2.887)
C13: at (2.846, 1.963, -2.331)
C14: at (1.878, 2.490, -1.488)
H15: at (-2.246, -4.128, 1.306)
H16: at (-1.601, -4.058, -0.348)
H17: at (-3.288, -3.596, -0.033)
H18: at (-3.662, -1.554, 1.107)
H19: at (-2.598, -2.040, 2.425)
H20: at (-2.671, 0.468, 2.297)
H21: at (-0.613, -0.241, 0.158)
H22: at (-1.354, 2.385, 1.649)
H23: at (0.452, 3.436, 0.597)
H24: at (1.534, -0.096, 0.666)
H25: at (3.256, -1.054, -0.841)
H26: at (3.240, 2.524, -3.164)
H27: at (1.506, 3.490, -1.669)

Bonds of each atom but hydrogen, with their lengths:
C1: O2 1.408, H15 1.095, H16 1.085, H17 1.094
O2: C1 1.408, C3 1.405
C3: O2 1.405, C4 1.491, H18 1.099, H19 1.099
C4: C3 1.491, C5 1.340, H20 1.085
C5: C4 1.340, C6 1.451, H21 1.080
C6: C5 1.451, C7 1.346, H22 1.085
C7: C6 1.346, C8 1.470, H23 1.083
C8: C7 1.470, C9 1.399, C14 1.400
C9: C8 1.399, C10 1.390, H24 1.080
C10: C9 1.390, C11 1.381, H25 1.081
C11: C10 1.381, F12 1.345, C13 1.383
F12: C11 1.345
C13: C11 1.383, C14 1.388, H26 1.079
C14: C8 1.400, C13 1.388, H27 1.082

Double bonds: C4=C5, C6=C7
Aromatic bonds: C8:C9, C8:C14, C9:C10, C10:C11, C11:C13, C13:C14

SMILES: COC/C=C/C=C\c1ccc(F)cc1


N1: at (-0.654, 3.715, -0.773)
C2: at (0.002, 2.674, -1.354)
O3: at (-0.369, 2.174, -2.400)
C4: at (1.178, 2.166, -0.600)
C5: at (2.289, 1.532, -1.391)
C6: at (1.369, 0.653, -0.613)
C7: at (1.841, -0.004, 0.617)
C8: at (1.213, -0.980, 1.292)
C9: at (-0.099, -1.571, 0.995)
C10: at (-0.313, -2.922, 1.290)
C11: at (-1.530, -3.537, 1.030)
C12: at (-2.545, -2.779, 0.479)
F13: at (-3.728, -3.363, 0.225)
C14: at (-2.388, -1.435, 0.195)
C15: at (-1.162, -0.836, 0.459)
H16: at (-1.418, 4.130, -1.273)
H17: at (-0.286, 4.182, 0.033)
H18: at (1.442, 2.675, 0.317)
H19: at (3.292, 1.668, -1.017)
H20: at (2.165, 1.543, -2.463)
H21: at (0.624, 0.134, -1.199)
H22: at (2.805, 0.323, 0.991)
H23: at (1.732, -1.409, 2.141)
H24: at (0.492, -3.500, 1.725)
H25: at (-1.696, -4.582, 1.248)
H26: at (-3.213, -0.874, -0.219)
H27: at (-1.045, 0.220, 0.264)

Bonds of each atom but hydrogen, with their lengths:
N1: C2 1.361, H16 1.003, H17 1.002
C2: N1 1.361, O3 1.217, C4 1.486
O3: C2 1.217
C4: C2 1.486, C5 1.504, C6 1.525, H18 1.082
C5: C4 1.504, C6 1.491, H19 1.079, H20 1.079
C6: C4 1.525, C5 1.491, C7 1.472, H21 1.081
C7: C6 1.472, C8 1.343, H22 1.084
C8: C7 1.343, C9 1.469, H23 1.084
C9: C8 1.469, C10 1.399, C15 1.399
C10: C9 1.399, C11 1.388, H24 1.082
C11: C10 1.388, C12 1.381, H25 1.080
C12: C11 1.381, F13 1.344, C14 1.383
F13: C12 1.344
C14: C12 1.383, C15 1.390, H26 1.080
C15: C9 1.399, C14 1.390, H27 1.080

Double bonds: C2=O3, C7=C8
Aromatic bonds: C9:C10, C9:C15, C10:C11, C11:C12, C12:C14, C14:C15

SMILES: NC(=O)[C@@H]1C[C@H]1/C=C\c1ccc(F)cc1


C1: at (-0.566, -2.354, 0.509)
C2: at (-0.978, -0.989, 0.000)
Cl3: at (-2.508, -0.489, 0.797)
C4: at (0.087, 0.057, 0.256)
S5: at (-0.313, 1.599, -0.606)
C6: at (1.263, 2.390, -0.267)
O7: at (-0.319, 1.250, -2.048)
H8: at (-1.354, -3.081, 0.331)
H9: at (-0.361, -2.317, 1.578)
H10: at (0.335, -2.680, -0.011)
H11: at (-1.201, -1.019, -1.065)
H12: at (1.036, -0.288, -0.162)
H13: at (0.195, 0.260, 1.322)
H14: at (1.366, 2.552, 0.805)
H15: at (2.065, 1.765, -0.654)
H16: at (1.251, 3.345, -0.787)

Bonds of each atom but hydrogen, with their lengths:
C1: C2 1.514, H8 1.087, H9 1.089, H10 1.090
C2: C1 1.514, Cl3 1.796, C4 1.515, H11 1.089
Cl3: C2 1.796
C4: C2 1.515, S5 1.811, H12 1.093, H13 1.091
S5: C4 1.811, C6 1.796, O7 1.484
C6: S5 1.796, H14 1.089, H15 1.088, H16 1.087
O7: S5 1.484

Double bond: S5=O7

SMILES: C[C@@H](Cl)C[S@@](C)=O


C1: at (1.872, 2.674, 2.881)
C2: at (1.196, 2.872, 1.740)
C3: at (1.382, 4.088, 0.883)
C4: at (0.238, 1.882, 1.283)
C5: at (-0.571, 1.784, 0.208)
C6: at (-1.169, 0.455, 0.628)
C7: at (-0.952, -0.722, -0.277)
C8: at (0.285, -0.923, -0.897)
C9: at (0.501, -2.024, -1.708)
C10: at (-0.527, -2.944, -1.914)
C11: at (-0.271, -4.117, -2.810)
F12: at (-0.053, -3.734, -4.077)
F13: at (-1.294, -4.976, -2.831)
F14: at (0.815, -4.803, -2.428)
C15: at (-1.762, -2.759, -1.311)
C16: at (-1.966, -1.649, -0.495)
C17: at (-0.214, 0.562, 1.873)
H18: at (2.593, 3.394, 3.241)
H19: at (1.715, 1.782, 3.472)
H20: at (2.125, 4.758, 1.310)
H21: at (0.442, 4.631, 0.779)
H22: at (1.704, 3.806, -0.120)
H23: at (-0.746, 2.410, -0.656)
H24: at (-2.223, 0.513, 0.905)
H25: at (1.081, -0.206, -0.740)
H26: at (1.460, -2.175, -2.183)
H27: at (-2.555, -3.472, -1.473)
H28: at (-2.929, -1.504, -0.024)
H29: at (-0.721, 0.618, 2.835)
H30: at (0.547, -0.218, 1.905)

Bonds of each atom but hydrogen, with their lengths:
C1: C2 1.341, H18 1.081, H19 1.081
C2: C1 1.341, C3 1.499, C4 1.451
C3: C2 1.499, H20 1.088, H21 1.091, H22 1.091
C4: C2 1.451, C5 1.349, C17 1.515
C5: C4 1.349, C6 1.517, H23 1.081
C6: C5 1.517, C7 1.500, C17 1.573, H24 1.091
C7: C6 1.500, C8 1.398, C16 1.391
C8: C7 1.398, C9 1.384, H25 1.083
C9: C8 1.384, C10 1.395, H26 1.081
C10: C9 1.395, C11 1.498, C15 1.387
C11: C10 1.498, F12 1.341, F13 1.336, F14 1.340
F12: C11 1.341
F13: C11 1.336
F14: C11 1.340
C15: C10 1.387, C16 1.393, H27 1.079
C16: C7 1.391, C15 1.393, H28 1.082
C17: C4 1.515, C6 1.573, H29 1.089, H30 1.090

Double bonds: C1=C2, C4=C5
Aromatic bonds: C7:C8, C7:C16, C8:C9, C9:C10, C10:C15, C15:C16

SMILES: C=C(C)C1=C[C@@H](c2ccc(C(F)(F)F)cc2)C1


C1: at (3.292, -0.851, 0.313)
C2: at (2.128, -0.550, 0.199)
C3: at (0.750, -0.194, 0.069)
C4: at (0.263, 0.322, -1.136)
C5: at (-1.075, 0.669, -1.266)
C6: at (-1.926, 0.497, -0.182)
Br7: at (-3.747, 0.961, -0.353)
C8: at (-1.465, -0.011, 1.025)
C9: at (-0.126, -0.354, 1.147)
H10: at (4.316, -1.114, 0.415)
H11: at (0.937, 0.449, -1.970)
H12: at (-1.453, 1.066, -2.196)
H13: at (-2.142, -0.137, 1.856)
H14: at (0.249, -0.752, 2.079)

Bonds of each atom but hydrogen, with their lengths:
C1: C2 1.208, H10 1.062
C2: C1 1.208, C3 1.429
C3: C2 1.429, C4 1.398, C9 1.398
C4: C3 1.398, C5 1.388, H11 1.080
C5: C4 1.388, C6 1.389, H12 1.080
C6: C5 1.389, Br7 1.887, C8 1.388
Br7: C6 1.887
C8: C6 1.388, C9 1.388, H13 1.079
C9: C3 1.398, C8 1.388, H14 1.081

Triple bond: C1#C2
Aromatic bonds: C3:C4, C3:C9, C4:C5, C5:C6, C6:C8, C8:C9

SMILES: C#Cc1ccc(Br)cc1


O1: at (2.132, 0.149, -2.476)
N2: at (1.047, 0.479, -2.025)
O3: at (0.314, 1.331, -2.504)
C4: at (0.582, -0.218, -0.764)
C5: at (0.826, 0.680, 0.420)
C6: at (0.135, 1.883, 0.569)
C7: at (0.358, 2.678, 1.686)
C8: at (1.263, 2.277, 2.665)
C9: at (1.953, 1.080, 2.518)
C10: at (1.736, 0.287, 1.396)
C11: at (-0.861, -0.635, -0.926)
C12: at (-1.211, -1.688, -2.000)
C13: at (-2.194, -2.315, -0.986)
C14: at (-1.420, -1.598, 0.143)
H15: at (1.227, -1.091, -0.701)
H16: at (-0.560, 2.203, -0.194)
H17: at (-0.177, 3.612, 1.794)
H18: at (1.430, 2.896, 3.534)
H19: at (2.661, 0.765, 3.272)
H20: at (2.281, -0.640, 1.277)
H21: at (-1.493, 0.244, -1.027)
H22: at (-1.604, -1.328, -2.947)
H23: at (-0.364, -2.348, -2.191)
H24: at (-3.195, -1.905, -1.100)
H25: at (-2.256, -3.399, -0.946)
H26: at (-0.631, -2.234, 0.547)
H27: at (-1.982, -1.165, 0.967)

Bonds of each atom but hydrogen, with their lengths:
O1: N2 1.220
N2: O1 1.220, O3 1.222, C4 1.514
O3: N2 1.222
C4: N2 1.514, C5 1.506, C11 1.511, H15 1.087
C5: C4 1.506, C6 1.395, C10 1.391
C6: C5 1.395, C7 1.389, H16 1.081
C7: C6 1.389, C8 1.392, H17 1.082
C8: C7 1.392, C9 1.389, H18 1.080
C9: C8 1.389, C10 1.391, H19 1.081
C10: C5 1.391, C9 1.391, H20 1.082
C11: C4 1.511, C12 1.544, C14 1.544, H21 1.087
C12: C11 1.544, C13 1.545, H22 1.087, H23 1.091
C13: C12 1.545, C14 1.545, H24 1.088, H25 1.087
C14: C11 1.544, C13 1.545, H26 1.091, H27 1.087

Double bond: O1=N2
Aromatic bonds: C5:C6, C5:C10, C6:C7, C7:C8, C8:C9, C9:C10

SMILES: O=[N+]([O-])[C@@H](c1ccccc1)C1CCC1


C1: at (-1.840, -0.636, -0.275)
C2: at (-0.955, 0.148, -0.891)
C3: at (0.449, -0.284, -1.162)
O4: at (1.415, 0.544, -0.461)
S5: at (1.512, 0.371, 1.099)
O6: at (1.212, -0.978, 1.426)
O7: at (2.701, 1.009, 1.490)
O8: at (0.338, 1.278, 1.626)
H9: at (-1.563, -1.623, 0.068)
H10: at (-2.858, -0.314, -0.111)
H11: at (-1.233, 1.142, -1.222)
H12: at (0.714, -0.138, -2.205)
H13: at (0.606, -1.321, -0.879)
H14: at (-0.495, 0.802, 1.498)

Bonds of each atom but hydrogen, with their lengths:
C1: C2 1.333, H9 1.081, H10 1.080
C2: C1 1.333, C3 1.494, H11 1.084
C3: C2 1.494, O4 1.453, H12 1.086, H13 1.086
O4: C3 1.453, S5 1.573
S5: O4 1.573, O6 1.420, O7 1.405, O8 1.574
O6: S5 1.420
O7: S5 1.405
O8: S5 1.574, H14 0.968

Double bonds: C1=C2, S5=O6, S5=O7

SMILES: C=CCOS(=O)(=O)O


C1: at (-0.624, 0.621, 1.757)
N2: at (-0.846, -0.566, 0.943)
C3: at (-0.409, -0.553, -0.252)
C4: at (-0.583, -1.761, -1.037)
N5: at (-0.661, -2.686, -1.729)
C6: at (0.329, 0.549, -0.963)
S7: at (2.128, 0.374, -0.750)
H8: at (0.438, 0.868, 1.807)
H9: at (-1.163, 1.480, 1.355)
H10: at (-0.988, 0.425, 2.759)
H11: at (0.082, 0.559, -2.021)
H12: at (0.078, 1.516, -0.535)
H13: at (2.220, -0.826, -1.335)

Bonds of each atom but hydrogen, with their lengths:
C1: N2 1.456, H8 1.091, H9 1.091, H10 1.084
N2: C1 1.456, C3 1.272
C3: N2 1.272, C4 1.451, C6 1.505
C4: C3 1.451, N5 1.158
N5: C4 1.158
C6: C3 1.505, S7 1.820, H11 1.086, H12 1.087
S7: C6 1.820, H13 1.338

Double bond: N2=C3
Triple bond: C4#N5

SMILES: C/N=C(/C#N)CS